Distorted molecules: calculated positions (Å), relaxed positions (Å), forces (meV/Å, ±9) and work on the way back, half of force times distance (meV); atoms in the order of the SMILES, hydrogens last

CCC/N=C(\Cc1cccs1)OC

atom  x (Å)   y (Å)   z (Å)   x0 (Å)  y0 (Å)  z0 (Å)  Fx (meV/Å)  Fy (meV/Å)  Fz (meV/Å)  work (meV)
C1    2.198   -0.669  -0.290  2.127   -0.689  -0.354  -2887       627         -3031       193
C2    2.367   0.100   0.957   2.389   0.049   0.952   232         80          868         -2
C3    1.141   0.828   1.480   1.165   0.808   1.452   357         -1034       -2262       46
N4    0.147   -0.168  1.759   0.103   -0.125  1.779   -915        885         271         42
C5    -1.035  0.056   1.342   -1.046  0.008   1.270   1601        -910        -1083       52
C6    -1.520  1.111   0.355   -1.566  1.062   0.319   -555        -526        -573        36
C7    -1.195  0.771   -1.137  -1.208  0.754   -1.104  105         150         1281        19
C8    -0.513  1.544   -2.062  -0.542  1.556   -1.989  -1319       686         3744        160
C9    -0.375  0.902   -3.252  -0.337  0.939   -3.255  3187        2255        -3663       108
C10   -0.763  -0.346  -3.284  -0.850  -0.323  -3.303  -2301       -3662       -274        61
S11   -1.613  -0.786  -1.795  -1.586  -0.765  -1.819  962         796         -577        28
O12   -1.941  -0.895  1.506   -2.025  -0.891  1.521   -2572       303         -678        104
C13   -1.671  -2.008  2.295   -1.642  -2.002  2.330   -1099       572         2399        28
H14   3.025   -1.221  -0.680  3.022   -1.208  -0.696  1001        67          59          -2
H15   1.405   -1.445  -0.218  1.336   -1.426  -0.229  231         578         215         -4
H16   1.808   0.045   -1.168  1.815   0.000   -1.139  890         -1451       1703        60
H17   2.673   -0.563  1.730   2.696   -0.657  1.724   329         -708        808         35
H18   3.160   0.798   0.861   3.205   0.763   0.822   822         845         -212        8
H19   0.898   1.577   0.717   0.874   1.548   0.700   -456        -19         90          5
H20   1.372   1.321   2.359   1.427   1.346   2.365   606         1030        1789        35
H21   -1.161  2.091   0.677   -1.157  2.037   0.575   17          -86         -485        27
H22   -2.610  1.094   0.442   -2.647  1.109   0.443   105         240         64          0
H23   -0.194  2.518   -1.718  -0.204  2.550   -1.736  212         94          -585        6
H24   0.211   1.331   -4.119  0.168   1.409   -4.084  -918        -409        1059        22
H25   -0.805  -1.023  -4.156  -0.840  -1.015  -4.127  147         488         812         11
H26   -2.565  -2.665  2.411   -2.528  -2.625  2.401   564         883         -457        30
H27   -1.356  -1.650  3.294   -1.326  -1.667  3.314   -181        -349        -323        -3
H28   -0.875  -2.526  1.904   -0.823  -2.546  1.866   1834        -1425       -959        80

Sum of the work: 1186 meV. Energy above the relaxed shape: 1196 meV

C=C(C)CC(=S)OCOc1ccccc1

atom  x (Å)   y (Å)   z (Å)   x0 (Å)  y0 (Å)  z0 (Å)  Fx (meV/Å)  Fy (meV/Å)  Fz (meV/Å)  work (meV)
C1    2.163   1.318   -0.132  2.163   1.318   -0.132  3532        -4870       -4563       0
C2    1.590   2.106   0.614   1.540   2.175   0.680   -4914       6792        6216        562
C3    1.191   3.574   0.277   1.191   3.574   0.277   560         -1086       -349        0
C4    1.117   1.753   2.072   1.117   1.753   2.072   413         -449        -920        0
C5    -0.319  1.301   2.045   -0.319  1.301   2.045   191         46          -95         0
S6    -1.608  2.251   2.364   -1.608  2.251   2.364   -17         4           18          0
O7    -0.381  0.026   1.671   -0.381  0.026   1.671   -30         -28         -19         0
C8    -1.680  -0.544  1.447   -1.680  -0.544  1.447   -15         19          32          0
O9    -1.499  -1.847  1.040   -1.499  -1.847  1.040   6           -11         -32         0
C10   -1.099  -2.059  -0.260  -1.099  -2.059  -0.260  -9          5           31          0
C11   -0.627  -1.060  -1.103  -0.627  -1.060  -1.103  16          13          -17         0
C12   -0.253  -1.396  -2.403  -0.253  -1.396  -2.403  -9          -31         9           0
C13   -0.338  -2.706  -2.855  -0.338  -2.706  -2.855  9           52          -1          0
C14   -0.805  -3.695  -1.993  -0.805  -3.695  -1.993  1           -46         -18         0
C15   -1.186  -3.376  -0.700  -1.186  -3.376  -0.700  -15         -13         29          0
H16   2.397   0.311   0.184   2.397   0.311   0.184   71          -87         -117        0
H17   2.450   1.609   -1.133  2.450   1.609   -1.133  73          -108        -81         0
H18   1.715   4.293   0.912   1.715   4.293   0.912   65          -209        22          0
H19   1.460   3.765   -0.759  1.460   3.765   -0.759  -44         186         -55         0
H20   0.124   3.761   0.406   0.124   3.761   0.406   54          -237        35          0
H21   1.205   2.585   2.765   1.205   2.585   2.765   100         94          -256        0
H22   1.732   0.921   2.412   1.732   0.921   2.412   -53         -42         163         0
H23   -2.225  -0.561  2.387   -2.225  -0.561  2.387   4           0           -21         0
H24   -2.204  0.063   0.707   -2.204  0.063   0.707   9           -8          7           0
H25   -0.515  -0.042  -0.763  -0.515  -0.042  -0.763  -7          -13         1           0
H26   0.118   -0.620  -3.058  0.118   -0.620  -3.058  2           9           -10         0
H27   -0.041  -2.955  -3.862  -0.041  -2.955  -3.862  -1          -5          0           0
H28   -0.875  -4.719  -2.331  -0.875  -4.719  -2.331  -1          14          5           0
H29   -1.557  -4.128  -0.018  -1.557  -4.128  -0.018  11          13          -12         0

Sum of the work: 562 meV. Energy above the relaxed shape: 520 meV

O=N[C@H](Br)C[N+](=O)[O-]

atom  x (Å)   y (Å)   z (Å)   x0 (Å)  y0 (Å)  z0 (Å)  Fx (meV/Å)  Fy (meV/Å)  Fz (meV/Å)  work (meV)
O1    -1.129  -0.938  1.535   -1.113  -0.919  1.510   420         -696        -1880       20
N2    -1.039  -1.504  0.442   -1.061  -1.505  0.463   -662        505         1841        26
C3    -0.067  -0.898  -0.489  -0.043  -0.919  -0.484  1732        -189        1757        27
Br4   1.264   -2.327  -0.699  1.264   -2.325  -0.688  -196        276         71          1
C5    0.648   0.358   -0.005  0.643   0.327   0.009   -235        -2122       1090        41
N6    -0.291  1.441   0.093   -0.314  1.477   0.089   -1146       2902        201         65
O7    0.049   2.442   0.744   0.053   2.439   0.735   -102        -1275       -541        4
O8    -1.359  1.365   -0.521  -1.370  1.381   -0.518  625         -330        306         -6
H9    -0.525  -0.829  -1.414  -0.541  -0.797  -1.439  -914        297         -1715       34
H10   1.074   0.193   0.992   1.057   0.204   1.004   -223        90          -253        1
H11   1.444   0.602   -0.651  1.425   0.635   -0.679  703         542         -877        15

Sum of the work: 228 meV. Energy above the relaxed shape: 226 meV

CC[C@H](F)CCCO

atom  x (Å)   y (Å)   z (Å)   x0 (Å)  y0 (Å)  z0 (Å)  Fx (meV/Å)  Fy (meV/Å)  Fz (meV/Å)  work (meV)
C1    -0.331  -2.963  -0.686  -0.335  -2.964  -0.698  -2519       239         -549        8
C2    -0.999  -1.709  -0.124  -1.005  -1.726  -0.120  54          -116        728         2
C3    -0.130  -0.456  -0.250  -0.152  -0.484  -0.237  -1556       -848        2219        43
F4    1.058   -0.765  0.422   1.065   -0.748  0.435   506         211         200         5
C5    -0.805  0.763   0.408   -0.788  0.742   0.382   1521        -268        -1802       39
C6    -0.135  2.103   0.027   -0.148  2.089   0.051   -686        162         1555        22
C7    1.261   2.364   0.615   1.249   2.331   0.609   -863        -2412       -289        46
O8    2.271   1.662   -0.093  2.276   1.672   -0.109  179         142         63          1
H9    -0.992  -3.837  -0.576  -0.971  -3.839  -0.577  320         290         186         3
H10   0.576   -3.130  -0.230  0.611   -3.160  -0.199  1937        -507        1030        57
H11   -0.181  -2.860  -1.740  -0.136  -2.837  -1.762  250         154         -743        16
H12   -1.932  -1.508  -0.643  -1.945  -1.530  -0.638  -198        -39         -65         2
H13   -1.249  -1.882  0.956   -1.245  -1.879  0.934   215         328         -855        10
H14   0.127   -0.299  -1.248  0.124   -0.300  -1.278  468         470         -1753       25
H15   -1.820  0.756   0.047   -1.826  0.762   0.046   -474        118         -34         2
H16   -0.803  0.576   1.455   -0.813  0.590   1.465   -54         53          974         6
H17   -0.132  2.229   -1.044  -0.110  2.228   -1.031  116         52          -358        -1
H18   -0.795  2.880   0.458   -0.801  2.869   0.449   226         -94         -322        1
H19   1.263   2.076   1.677   1.278   2.060   1.670   22          187         -128        -1
H20   1.466   3.378   0.521   1.477   3.393   0.536   557         1740        -96         15
H21   2.168   0.724   0.092   2.197   0.733   0.074   -21         136         35          0

Sum of the work: 302 meV. Energy above the relaxed shape: 297 meV

C=CC[C@H](CO)COC(F)(F)F

atom  x (Å)   y (Å)   z (Å)   x0 (Å)  y0 (Å)  z0 (Å)  Fx (meV/Å)  Fy (meV/Å)  Fz (meV/Å)  work (meV)
C1    -2.987  -2.037  -0.686  -2.902  -1.969  -0.672  4206        992         639         217
C2    -1.822  -1.898  0.131   -1.840  -1.917  0.129   -4836       -591        -3773       53
C3    -0.530  -1.472  -0.296  -0.487  -1.439  -0.297  4382        118         42          96
C4    0.029   -0.166  0.465   -0.055  -0.168  0.445   -4021       -2120       -777        179
C5    -0.947  0.928   0.063   -0.954  1.009   0.111   -216        5235        1430        247
O6    -0.849  1.321   -1.424  -0.865  1.237   -1.291  14234       -15496      6139        945
C7    1.422   0.130   0.191   1.390   0.136   0.111   868         -1535       -1052       24
O8    1.820   1.260   0.920   1.800   1.246   0.934   -54         1045        945         0
C9    2.993   1.760   0.707   3.011   1.736   0.662   4046        94          -2419       90
F10   3.310   2.765   1.519   3.267   2.716   1.512   -990        -689        -930        41
F11   4.019   0.826   0.853   3.979   0.817   0.779   -1431       941         -174        31
F12   3.255   2.227   -0.715  3.105   2.227   -0.580  -1218       -946        3546        331
H13   -3.930  -2.440  -0.292  -3.860  -2.319  -0.314  581         390         -442        49
H14   -2.773  -1.718  -1.754  -2.835  -1.662  -1.708  -1065       -651        1255        44
H15   -1.970  -2.157  1.093   -1.941  -2.224  1.164   -212        -813        3344        143
H16   0.320   -2.204  -0.068  0.249   -2.223  -0.100  -1399       207         -107        49
H17   -0.479  -1.393  -1.360  -0.485  -1.247  -1.370  -63         545         -800        44
H18   -0.091  -0.545  1.469   -0.125  -0.340  1.523   -363        895         742         118
H19   -0.606  1.930   0.728   -0.625  1.889   0.666   -600        -2214       -1927       111
H20   -2.051  0.907   0.426   -1.982  0.773   0.397   1870        -999        -1059       147
H21   -1.389  1.854   -1.548  -1.357  2.032   -1.501  -14188      14024       -3112       948
H22   1.387   0.376   -0.823  1.490   0.409   -0.939  790         571         -1858       158
H23   2.072   -0.773  0.312   2.025   -0.720  0.334   -320        992         345         38

Sum of the work: 4101 meV. Energy above the relaxed shape: 4144 meV